Computed isomers of C10H20ClNO (gas phase, 298.15 K, machine-learned potential, ±1 kJ/mol):

isomer                       ΔH relative to the lowest isomer listed (kJ/mol)
C[C@@]1(CCO)CCCNCC[C@H]1Cl   0
C[C@@]1(CCO)CCCNCC[C@@H]1Cl  4